## Calculated reaction enthalpies from bond strengths (isolated molecules, 298.15 K, bond dissociation enthalpies in kJ/mol, ±2 kJ/mol)

C#CCN1CC1C#C + O -> C#CO + C#CC1CN1C: ΔH 82.0 kJ/mol
  broken: C-C in C#CCN1CC1C#C 501.2, O-H in O 496.4
  formed: C-O in C#CO 512.3, C-H in C#CC1CN1C 403.3